Bond lengths and angles, calculated (gas phase, atoms numbered as in the SMILES, hydrogens last):

CC[C@H]1C[C@H]([N+](=O)[O-])CCC1=O:

bond	length (Å)
C1-C2	1.522
C2-C3	1.520
C3-C4	1.536
C4-C5	1.522
C5-N6	1.518
N6=O7	1.220
N6-O8	1.221
C5-C9	1.517
C9-C10	1.533
C10-C11	1.510
C11=O12	1.211
C11-C3	1.521
C1-H13	1.091
C1-H14	1.088
C1-H15	1.089
C2-H16	1.092
C2-H17	1.091
C3-H18	1.098
C4-H19	1.088
C4-H20	1.093
C5-H21	1.089
C9-H22	1.087
C9-H23	1.092
C10-H24	1.087
C10-H25	1.091

angle	value (degrees)
C1-C2-C3	112.9
C2-C3-C4	112.0
C2-C3-C11	113.1
C4-C3-C11	107.1
C3-C4-C5	112.3
C4-C5-N6	108.5
C4-C5-C9	112.6
N6-C5-C9	111.6
C5-N6-O7	116.4
C5-N6-O8	118.8
O7-N6-O8	124.9
C5-C9-C10	113.2
C9-C10-C11	110.6
C10-C11-O12	122.4

CC[C@H]1CCC(=O)[C@H](C#N)C1:

bond	length (Å)
C1-C2	1.523
C2-C3	1.527
C3-C4	1.527
C4-C5	1.534
C5-C6	1.504
C6=O7	1.207
C6-C8	1.535
C8-C9	1.464
C9#N10	1.157
C8-C11	1.541
C11-C3	1.527
C1-H12	1.089
C1-H13	1.090
C1-H14	1.089
C2-H15	1.092
C2-H16	1.094
C3-H17	1.097
C4-H18	1.090
C4-H19	1.094
C5-H20	1.087
C5-H21	1.093
C8-H22	1.089
C11-H23	1.094
C11-H24	1.089

angle	value (degrees)
C1-C2-C3	114.1
C2-C3-C4	110.7
C2-C3-C11	111.7
C4-C3-C11	109.8
C3-C4-C5	112.5
C4-C5-C6	109.9
C5-C6-O7	124.5
C5-C6-C8	114.6
O7-C6-C8	120.9
C6-C8-C9	109.9
C6-C8-C11	109.1
C9-C8-C11	110.5
C8-C9-N10	178.4
C8-C11-C3	112.1

CC[C@H]1CCC(=O)[C@@H](C(C)(C)C)C1:

bond	length (Å)
C1-C2	1.523
C2-C3	1.527
C3-C4	1.525
C4-C5	1.530
C5-C6	1.512
C6=O7	1.213
C6-C8	1.523
C8-C9	1.544
C9-C10	1.531
C9-C11	1.529
C9-C12	1.532
C8-C13	1.542
C13-C3	1.528
C1-H14	1.091
C1-H15	1.089
C1-H16	1.089
C2-H17	1.093
C2-H18	1.094
C3-H19	1.098
C4-H20	1.095
C4-H21	1.091
C5-H22	1.088
C5-H23	1.093
C8-H24	1.099
C10-H25	1.091
C10-H26	1.087
C10-H27	1.092
C11-H28	1.091
C11-H29	1.087
C11-H30	1.091
C12-H31	1.091
C12-H32	1.089
C12-H33	1.092
C13-H34	1.088
C13-H35	1.095

angle	value (degrees)
C1-C2-C3	114.2
C2-C3-C4	110.6
C2-C3-C13	112.2
C4-C3-C13	109.9
C3-C4-C5	111.7
C4-C5-C6	109.9
C5-C6-O7	121.4
C5-C6-C8	114.0
O7-C6-C8	124.6
C6-C8-C9	116.0
C6-C8-C13	106.7
C9-C8-C13	114.9
C8-C9-C10	109.3
C8-C9-C11	112.5

CC[C@H]1CCC(=O)[C@H](C(N)=O)C1:

bond	length (Å)
C1-C2	1.523
C2-C3	1.526
C3-C4	1.525
C4-C5	1.528
C5-C6	1.506
C6=O7	1.215
C6-C8	1.520
C8-C9	1.536
C9-N10	1.354
C9=O11	1.215
C8-C12	1.526
C12-C3	1.526
C1-H13	1.090
C1-H14	1.089
C1-H15	1.089
C2-H16	1.095
C2-H17	1.092
C3-H18	1.095
C4-H19	1.090
C4-H20	1.095
C5-H21	1.088
C5-H22	1.096
C8-H23	1.092
N10-H24	1.003
N10-H25	1.004
C12-H26	1.094
C12-H27	1.089

angle	value (degrees)
C1-C2-C3	114.1
C2-C3-C4	112.4
C2-C3-C12	110.0
C4-C3-C12	109.3
C3-C4-C5	111.4
C4-C5-C6	113.2
C5-C6-O7	122.4
C5-C6-C8	116.7
O7-C6-C8	120.7
C6-C8-C9	108.7
C6-C8-C12	113.5
C9-C8-C12	111.6
C8-C9-N10	114.0
C8-C9-O11	122.8

CC[C@H]1CCC(=O)[C@@H](C(N)=O)C1:

bond	length (Å)
C1-C2	1.523
C2-C3	1.527
C3-C4	1.526
C4-C5	1.532
C5-C6	1.507
C6=O7	1.216
C6-C8	1.516
C8-C9	1.525
C9-N10	1.348
C9=O11	1.219
C8-C12	1.544
C12-C3	1.525
C1-H13	1.089
C1-H14	1.089
C1-H15	1.091
C2-H16	1.093
C2-H17	1.094
C3-H18	1.098
C4-H19	1.094
C4-H20	1.091
C5-H21	1.093
C5-H22	1.088
C8-H23	1.094
N10-H24	1.004
N10-H25	1.008
C12-H26	1.095
C12-H27	1.088

angle	value (degrees)
C1-C2-C3	114.1
C2-C3-C4	110.5
C2-C3-C12	111.9
C4-C3-C12	110.0
C3-C4-C5	112.2
C4-C5-C6	109.9
C5-C6-O7	121.6
C5-C6-C8	113.3
O7-C6-C8	125.0
C6-C8-C9	120.0
C6-C8-C12	108.3
C9-C8-C12	108.9
C8-C9-N10	117.6
C8-C9-O11	118.9

CC[C@H]1CCC(=O)[C@H](CC)C1:

bond	length (Å)
C1-C2	1.523
C2-C3	1.527
C3-C4	1.527
C4-C5	1.531
C5-C6	1.511
C6=O7	1.213
C6-C8	1.516
C8-C9	1.535
C9-C10	1.522
C8-C11	1.534
C11-C3	1.528
C1-H12	1.089
C1-H13	1.091
C1-H14	1.089
C2-H15	1.093
C2-H16	1.094
C3-H17	1.096
C4-H18	1.095
C4-H19	1.090
C5-H20	1.088
C5-H21	1.094
C8-H22	1.092
C9-H23	1.092
C9-H24	1.092
C10-H25	1.090
C10-H26	1.089
C10-H27	1.090
C11-H28	1.095
C11-H29	1.093

angle	value (degrees)
C1-C2-C3	114.1
C2-C3-C4	112.4
C2-C3-C11	110.3
C4-C3-C11	109.5
C3-C4-C5	111.8
C4-C5-C6	111.1
C5-C6-O7	122.1
C5-C6-C8	115.7
O7-C6-C8	122.2
C6-C8-C9	110.4
C6-C8-C11	110.0
C9-C8-C11	112.2
C8-C9-C10	112.9
C8-C11-C3	113.9